# Bond dissociation enthalpy by substituent, calculated (gas phase, 298.15 K, machine-learned potential, ±0.5 kcal/mol)

substituent	molecule	product	bond dissociation enthalpy (kcal/mol)
carboxy	CN(C)C1CC(=O)N(C(=O)O)C1	CN(C)C1[CH]C(=O)N(C(=O)O)C1 + [H]	96.2
formyl	CN(C)C1CC(=O)N(C=O)C1	CN(C)C1[CH]C(=O)N(C=O)C1 + [H]	96.3
ethyl	CCN1CC(N(C)C)CC1=O	CCN1CC(N(C)C)[CH]C1=O + [H]	96.9
aminomethyl	CN(C)C1CC(=O)N(CN)C1	CN(C)C1[CH]C(=O)N(CN)C1 + [H]	97.0
H	CN(C)C1CNC(=O)C1	CN(C)C1[CH]C(=O)NC1 + [H]	97.3

substituent	molecule	product	bond dissociation enthalpy (kcal/mol)
methylthio	C=CCOC(=O)C(O)SC	[CH2]C=C + CSC(O)C([O])=O	71.5
formyl	C=CCOC(=O)C(O)C=O	[CH2]C=C + [O]C(=O)C(O)C=O	76.0
isopropyl	C=CCOC(=O)C(O)C(C)C	[CH2]C=C + CC(C)C(O)C([O])=O	76.7
trifluoromethyl	C=CCOC(=O)C(O)C(F)(F)F	[CH2]C=C + [O]C(=O)C(O)C(F)(F)F	78.6
cyano	C=CCOC(=O)C(O)C#N	[CH2]C=C + N#CC(O)C([O])=O	79.8

substituent	molecule	product	bond dissociation enthalpy (kcal/mol)
formyl	O=CCCCCCO	O=CC[CH]CCCO + [H]	96.4
acetyl	CC(=O)CCCCCO	CC(=O)C[CH]CCCO + [H]	97.4
methoxycarbonyl	COC(=O)CCCCCO	COC(=O)C[CH]CCCO + [H]	98.2
isopropyl	CC(C)CCCCCO	CC(C)C[CH]CCCO + [H]	98.5
acetoxy	CC(=O)OCCCCCO	CC(=O)OC[CH]CCCO + [H]	99.3